Electron affinities of radicals, computed (gas phase, 298.15 K, machine-learned potential, ±0.5 kcal/mol)

| radical | anion | electron affinity (kcal/mol) |
| --- | --- | --- |
| N#C[CH]C1COC(=O)C1 | N#C[CH-]C1COC(=O)C1 | 48.7 |
| N#CCC1[CH]C(=O)OC1 | N#CCC1[CH-]C(=O)OC1 | 55.2 |
| [NH]C(=O)C1COC(=O)C1 | [NH-]C(=O)C1COC(=O)C1 | 81.2 |
| NC(=O)[C]1COC(=O)C1 | NC(=O)[C-]1COC(=O)C1 | 46.7 |
| NC(=O)C1[CH]C(=O)OC1 | NC(=O)C1[CH-]C(=O)OC1 | 54.6 |
| [NH]C1COC(=O)C1 | [NH-]C1COC(=O)C1 | 37.0 |
| NC1[CH]C(=O)OC1 | NC1[CH-]C(=O)OC1 | 46.5 |
| [NH]CC1COC(=O)C1 | [NH-]CC1COC(=O)C1 | 31.9 |
| NCC1[CH]C(=O)OC1 | NCC1[CH-]C(=O)OC1 | 43.6 |